Reaction enthalpies from bond strengths (calculated, gas phase, 298.15 K, bond dissociation enthalpies in kJ/mol, machine-learned potential, ±3 kJ/mol):

O=C(O)c1c[nH]c2cc(O)ccc12 + CCl (chloromethane) → COc1ccc2c(C(=O)O)c[nH]c2c1 + Cl (hydrogen chloride)
Broken: O-H in O=C(O)c1c[nH]c2cc(O)ccc12 353.1, C-Cl in CCl (chloromethane) 349.7
Formed: O-C in COc1ccc2c(C(=O)O)c[nH]c2c1 258.6, H-Cl in Cl (hydrogen chloride) 431.1
ΔH = 702.8 - 689.7 = 13.1 kJ/mol